**Calculated isomers (isolated molecules, 298.15 K)**

C12H19NO (±0.01 eV):

| isomer | ΔH relative to the lowest isomer listed (eV) |
| --- | --- |
| CC(=O)N/C=C/C=C\C=C\C(C)(C)C | 0.025 |
| CC(=O)N/C=C/C=C/C=C/C(C)(C)C | 0.000 |
| CC(=O)N/C=C/C=C/C=C\C(C)(C)C | 0.155 |
| CC(=O)N/C=C/C=C\C=C/C(C)(C)C | 0.207 |

C11H14O2 (±0.01 eV):

| isomer | ΔH relative to the lowest isomer listed (eV) |
| --- | --- |
| COOC/C=C/Cc1ccccc1 | 0.000 |
| COOC/C=C\Cc1ccccc1 | 0.039 |

C8H9NO2S (±0.02 eV):

| isomer | ΔH relative to the lowest isomer listed (eV) |
| --- | --- |
| CC(=O)Oc1csc(C2CC2)n1 | 1.183 |
| C/C=N/OC(=O)Cc1cccs1 | 2.205 |
| NCc1c(S)cccc1C(=O)O | 0.000 |
| NCOC(=O)c1cccc(S)c1 | 0.202 |
| NC(=O)c1cc(S)cc(CO)c1 | 0.127 |
| CC(=O)[C@H](Cc1cccs1)N=O | 3.129 |

C14H24O2S (±0.012 eV):

| isomer | ΔH relative to the lowest isomer listed (eV) |
| --- | --- |
| CO[C@]12CCCC[C@H]1OCC[C@H]1SCCC[C@H]12 | 0.074 |
| CO[C@]12CCCC[C@H]1OCC[C@@H]1SCCC[C@@H]12 | 0.000 |
| CO[C@]12CCCC[C@@H]1OCC[C@H]1SCCC[C@@H]12 | 0.185 |
| CO[C@]12CCCC[C@H]1OCC[C@H]1SCCC[C@@H]12 | 0.044 |

C8H13NO2S (±0.02 eV):

| isomer | ΔH relative to the lowest isomer listed (eV) |
| --- | --- |
| CO[C@H]1C[C@@H]2S[C@H](C(N)=O)C[C@H]12 | 1.305 |
| CC(=O)N[C@H]1CS[C@@H](C(C)=O)C1 | 0.106 |
| C#C[C@H]1O[C@H](SC)O[C@@H]1N(C)C | 3.775 |
| CO[C@]1([C@@H](O)C#N)CCCSC1 | 1.664 |
| O=C[C@H]1NCC[C@H]2SCC[C@@H]2O1 | 1.588 |
| CC(=O)[C@]12CNCC[C@H]1CSO2 | 1.626 |
| O=[N+]([O-])[C@H]1CSC[C@H]2CCC[C@@H]21 | 3.119 |
| CC(=O)[C@H]1CSC[C@H](C(N)=O)C1 | 0.085 |
| CC(=O)[C@H]1CCS[C@H](C(N)=O)C1 | 0.000 |
| C#C[C@H]1C[C@@H]1N(C)CS(C)(=O)=O | 4.210 |
| CC(=O)[C@H]1CC[C@@H]2OCS[C@@H]2N1 | 1.305 |
| O/N=C/[C@H]1CC[C@@H]2OCSC[C@H]12 | 2.724 |

C10H12F3N3O5S2 (±0.014 eV):

| isomer | ΔH relative to the lowest isomer listed (eV) |
| --- | --- |
| O=S(=O)(N[C@H](O)Cc1ccnnc1)[C@@]1(OC(F)(F)F)OC[C@@H]1S | 0.124 |
| O=S(=O)(N[C@H](O)Cc1ccnnc1)[C@@]1(OC(F)(F)F)OC[C@H]1S | 0.056 |
| O=S(=O)(N[C@H](O)Cc1ccnnc1)[C@]1(OC(F)(F)F)OC[C@@H]1S | 0.055 |
| O=S(=O)(N[C@H](O)Cc1ccnnc1)[C@]1(OC(F)(F)F)OC[C@H]1S | 0.000 |

C5H10N2S (±0.008 eV):

| isomer | ΔH relative to the lowest isomer listed (eV) |
| --- | --- |
| C1N[C@H]2CN[C@@H]2CS1 | 0.198 |
| C1N[C@H]2CN[C@H]2CS1 | 0.000 |

C5H10N2O2 (±0.008 eV):

| isomer | ΔH relative to the lowest isomer listed (eV) |
| --- | --- |
| NC(=O)C/N=C\CCO | 0.206 |
| NC(=O)C/N=C/CCO | 0.000 |